# Proton affinities of O=P(O)(O)Oc1ccc(-c2ccccc2)cc1, computed (gas phase, 298.15 K, ±0.6 kcal/mol)

ion formed: atom; proton affinity (kcal/mol)
OP(O)(=[OH+])Oc1ccc(-c2ccccc2)cc1: O; 205.5
O=P(O)(O)[OH+]c1ccc(-c2ccccc2)cc1: O; 178.0
O=P(O)([OH2+])Oc1ccc(-c2ccccc2)cc1: O; 173.5